Conformers of C=C(C)c1ccc(CC(C)=O)cc1 (computed, isolated molecules, atoms numbered as in the SMILES, hydrogens last, machine-learned potential, ±0.004 eV)

conformer	shape	energy above the lowest (eV)
1	C1-C2-C4-C5 153°; C6-C7-C8-C9 68°; C7-C8-C9-C10 75°	0.000
2	C1-C2-C4-C5 152°; C6-C7-C8-C9 73°; C7-C8-C9-C10 170°	0.049
3	C1-C2-C4-C5 -28°; C6-C7-C8-C9 89°; C7-C8-C9-C10 -179°	0.055